## Vibrations, calculated (isolated molecules, harmonic)

### N#CC[C@H](C=O)c1ccncc1, C9H8N2O

Vibrational wavenumbers, cm⁻¹: 30, 53, 70, 124, 137, 219, 231, 302, 349, 367, 381, 508, 555, 576, 669, 688, 758, 769, 828, 884, 887, 966, 979, 985, 1006, 1010, 1028, 1093, 1106, 1110, 1201, 1230, 1244, 1260, 1284, 1326, 1373, 1377, 1414, 1448, 1470, 1531, 1612, 1645, 1778, 2301, 2956, 3042, 3079, 3127, 3171, 3179, 3187, 3198
Zero-point energy: 401 kJ/mol
Entropy at 298.15 K (vibrations below 60 cm^-1 counted as 60): 434.2 J/(mol K)
Rotational constants (GHz): 1.249, 0.777, 0.552

### COc1ccc([C@H](O)[C@@H](O)CCN)cc1, C11H17NO3

Vibrational wavenumbers, cm⁻¹: 32, 48, 56, 78, 98, 154, 166, 195, 221, 262, 276, 291, 309, 316, 355, 424, 427, 451, 469, 498, 500, 559, 566, 587, 645, 730, 742, 786, 828, 843, 858, 862, 869, 946, 958, 977, 979, 1021, 1031, 1068, 1084, 1106, 1110, 1127, 1147, 1166, 1183, 1191, 1212, 1232, 1251, 1284, 1288, 1298, 1325, 1333, 1349, 1363, 1369, 1397, 1424, 1437, 1459, 1472, 1480, 1484, 1506, 1518, 1520, 1558, 1632, 1656, 1665, 2968, 2990, 3013, 3021, 3026, 3074, 3088, 3090, 3157, 3170, 3195, 3204, 3219, 3500, 3586, 3589, 3781
Zero-point energy: 722 kJ/mol
Entropy at 298.15 K (vibrations below 60 cm^-1 counted as 60): 514.1 J/(mol K)
Rotational constants (GHz): 1.181, 0.272, 0.247

### O=C(Cc1ccc([N+](=O)[O-])cc1)O[C@]12NCC[C@@H]1COCN2, C14H17N3O5

Vibrational wavenumbers, cm⁻¹: 12, 18, 30, 58, 64, 93, 101, 122, 136, 198, 210, 214, 240, 270, 317, 344, 356, 366, 386, 402, 417, 473, 485, 500, 517, 529, 552, 578, 612, 640, 651, 684, 695, 698, 744, 773, 800, 805, 840, 851, 851, 865, 871, 894, 939, 945, 954, 969, 980, 986, 996, 1021, 1036, 1062, 1079, 1117, 1124, 1133, 1134, 1151, 1160, 1165, 1198, 1214, 1225, 1246, 1259, 1268, 1288, 1304, 1312, 1325, 1331, 1337, 1348, 1352, 1355, 1386, 1386, 1409, 1445, 1448, 1482, 1484, 1500, 1507, 1511, 1527, 1535, 1538, 1586, 1649, 1655, 1746, 2963, 3025, 3041, 3073, 3076, 3080, 3091, 3121, 3131, 3131, 3143, 3189, 3191, 3234, 3235, 3550, 3585
Zero-point energy: 827 kJ/mol
Entropy at 298.15 K (vibrations below 60 cm^-1 counted as 60): 586.4 J/(mol K)
Rotational constants (GHz): 0.560, 0.172, 0.155

### C[S@](=O)c1ccc(-c2ccncc2)s1, C10H9NOS2

Vibrational wavenumbers, cm⁻¹: 31, 44, 58, 85, 127, 179, 221, 233, 241, 328, 345, 372, 382, 391, 491, 499, 557, 592, 649, 674, 691, 708, 750, 757, 824, 841, 876, 917, 948, 973, 979, 984, 1004, 1007, 1016, 1086, 1094, 1111, 1123, 1224, 1244, 1253, 1277, 1330, 1343, 1367, 1444, 1451, 1468, 1479, 1528, 1573, 1601, 1644, 3041, 3150, 3160, 3174, 3176, 3192, 3203, 3216, 3232
Zero-point energy: 442 kJ/mol
Entropy at 298.15 K (vibrations below 60 cm^-1 counted as 60): 477.6 J/(mol K)
Rotational constants (GHz): 2.001, 0.243, 0.227

### C[P@](C[N+](=O)[O-])[C@H]1CCCN1, C6H13N2O2P

Vibrational wavenumbers, cm⁻¹: 21, 47, 65, 112, 135, 152, 196, 220, 250, 274, 331, 341, 474, 555, 578, 609, 682, 706, 726, 786, 819, 843, 883, 897, 915, 929, 938, 946, 958, 971, 1069, 1089, 1133, 1177, 1209, 1217, 1255, 1258, 1274, 1294, 1326, 1327, 1353, 1378, 1398, 1441, 1444, 1466, 1479, 1491, 1501, 1532, 1594, 2993, 3037, 3047, 3058, 3062, 3094, 3100, 3101, 3126, 3127, 3140, 3176, 3570
Zero-point energy: 525 kJ/mol
Entropy at 298.15 K (vibrations below 60 cm^-1 counted as 60): 457.2 J/(mol K)
Rotational constants (GHz): 1.750, 0.625, 0.555